**Isomers of C12H13NO2 (calculated, gas phase, 298.15 K, ±0.03 eV)**

| isomer | enthalpy above the lowest of these (eV) |
| --- | --- |
| CC(=O)O[C@@H](C)Cc1ccc(C#N)cc1 | 0.000 |
| C=C(/C=C/c1ccc(N)cc1)CC(=O)O | 0.498 |
| C=C(/C=C/c1ccc(N)cc1)OC(C)=O | 0.870 |
| C=C(/C=C/C(N)=O)c1ccc(OC)cc1 | 1.136 |
| O=C1OC[C@@H](C2CC2)[C@@H]1c1ccncc1 | 1.138 |
| C=C(CO/C=C\c1ccccc1)C(N)=O | 1.237 |
| CC(=O)O[C@@H]1C[C@@H]1/C=C/c1ccncc1 | 1.622 |
| CC#C[C@@H](Cc1ccncc1)OC(C)=O | 1.807 |
| C=C(C=O)CO/C=C\c1ccc(N)cc1 | 1.946 |
| C=C[C@@H](OC/C=C/CC#N)c1ccco1 | 3.073 |
| Cc1ccc(/C=C/[C@@H]2C[C@H]2[N+](=O)[O-])cc1 | 4.142 |
| C=C(C)[C@@H]1C[C@H]1c1ccc([N+](=O)[O-])cc1 | 4.220 |